## Computed conformers (isolated molecules, atoms numbered as in the SMILES, hydrogens last, ±0.4 kJ/mol)

### C=C[C@@H](Br)O/C=C/CN

conformer  shape                                                                                       relative energy (kJ/mol)
1          C1-C2-C3-Br4 -123°; C2-C3-O5-C6 164°; C3-O5-C6-C7 5°; C6-C7-C8-N9 -116°; C7-C8-N9-H18 -65°  0.0
2          C1-C2-C3-Br4 -122°; C2-C3-O5-C6 163°; C3-O5-C6-C7 6°; C6-C7-C8-N9 118°; C7-C8-N9-H18 -66°   0.3
3          C1-C2-C3-Br4 109°; C2-C3-O5-C6 170°; C3-O5-C6-C7 164°; C6-C7-C8-N9 115°; C7-C8-N9-H18 -52°  3.0
4          C1-C2-C3-Br4 109°; C2-C3-O5-C6 171°; C3-O5-C6-C7 165°; C6-C7-C8-N9 122°; C7-C8-N9-H18 178°  3.1
5          C1-C2-C3-Br4 -123°; C2-C3-O5-C6 165°; C3-O5-C6-C7 6°; C6-C7-C8-N9 -1°; C7-C8-N9-H18 60°     3.9

### C=C[C@@H](Br)O/C=C\CN

conformer  shape                                                                                         relative energy (kJ/mol)
1          C1-C2-C3-Br4 -122°; C2-C3-O5-C6 169°; C3-O5-C6-C7 160°; C6-C7-C8-N9 -118°; C7-C8-N9-H18 57°   0.0
2          C1-C2-C3-Br4 110°; C2-C3-O5-C6 169°; C3-O5-C6-C7 156°; C6-C7-C8-N9 -113°; C7-C8-N9-H18 -60°   0.9
3          C1-C2-C3-Br4 -120°; C2-C3-O5-C6 168°; C3-O5-C6-C7 -167°; C6-C7-C8-N9 129°; C7-C8-N9-H18 176°  1.2
4          C1-C2-C3-Br4 109°; C2-C3-O5-C6 168°; C3-O5-C6-C7 -177°; C6-C7-C8-N9 126°; C7-C8-N9-H18 176°   1.8
5          C1-C2-C3-Br4 110°; C2-C3-O5-C6 170°; C3-O5-C6-C7 162°; C6-C7-C8-N9 -139°; C7-C8-N9-H18 178°   7.8

### C=C[C@@H](Br)O/C=C/CO

conformer  shape                                                                                         relative energy (kJ/mol)
1          C1-C2-C3-Br4 109°; C2-C3-O5-C6 165°; C3-O5-C6-C7 3°; C6-C7-C8-O9 -118°; C7-C8-O9-H18 51°      0.0
2          C1-C2-C3-Br4 -122°; C2-C3-O5-C6 164°; C3-O5-C6-C7 5°; C6-C7-C8-O9 115°; C7-C8-O9-H18 -55°     0.4
3          C1-C2-C3-Br4 108°; C2-C3-O5-C6 171°; C3-O5-C6-C7 168°; C6-C7-C8-O9 118°; C7-C8-O9-H18 -53°    2.5
4          C1-C2-C3-Br4 -121°; C2-C3-O5-C6 169°; C3-O5-C6-C7 -172°; C6-C7-C8-O9 -118°; C7-C8-O9-H18 53°  3.0
5          C1-C2-C3-Br4 -122°; C2-C3-O5-C6 163°; C3-O5-C6-C7 7°; C6-C7-C8-O9 117°; C7-C8-O9-H18 168°     4.4

### C=C[C@@H](Br)O/C=C\CO

conformer  shape                                                                                        relative energy (kJ/mol)
1          C1-C2-C3-Br4 110°; C2-C3-O5-C6 169°; C3-O5-C6-C7 154°; C6-C7-C8-O9 -119°; C7-C8-O9-H18 60°   0.0
2          C1-C2-C3-Br4 109°; C2-C3-O5-C6 169°; C3-O5-C6-C7 -173°; C6-C7-C8-O9 122°; C7-C8-O9-H18 -58°  1.7
3          C1-C2-C3-Br4 115°; C2-C3-O5-C6 -56°; C3-O5-C6-C7 160°; C6-C7-C8-O9 120°; C7-C8-O9-H18 -58°   6.9
4          C1-C2-C3-Br4 10°; C2-C3-O5-C6 -56°; C3-O5-C6-C7 -177°; C6-C7-C8-O9 -124°; C7-C8-O9-H18 58°   8.3

### C=C[C@@H](Br)O/C=C/Cc1ccccc1

conformer  shape                                                                                      relative energy (kJ/mol)
1          C1-C2-C3-Br4 112°; C2-C3-O5-C6 164°; C3-O5-C6-C7 7°; C6-C7-C8-C9 120°; C7-C8-C9-C10 125°   0.0
2          C1-C2-C3-Br4 -122°; C2-C3-O5-C6 164°; C3-O5-C6-C7 6°; C6-C7-C8-C9 117°; C7-C8-C9-C10 -78°  0.1
3          C1-C2-C3-Br4 -123°; C2-C3-O5-C6 164°; C3-O5-C6-C7 5°; C6-C7-C8-C9 -2°; C7-C8-C9-C10 88°    0.2
4          C1-C2-C3-Br4 110°; C2-C3-O5-C6 165°; C3-O5-C6-C7 5°; C6-C7-C8-C9 -3°; C7-C8-C9-C10 89°     0.8
5          C1-C2-C3-Br4 108°; C2-C3-O5-C6 170°; C3-O5-C6-C7 159°; C6-C7-C8-C9 -1°; C7-C8-C9-C10 87°   1.1

### C=C[C@@H](Br)O/C=C/F

conformer  shape                                                   relative energy (kJ/mol)
1          C1-C2-C3-Br4 -123°; C2-C3-O5-C6 164°; C3-O5-C6-C7 9°    0.0
2          C1-C2-C3-Br4 109°; C2-C3-O5-C6 165°; C3-O5-C6-C7 7°     0.2
3          C1-C2-C3-Br4 110°; C2-C3-O5-C6 172°; C3-O5-C6-C7 -135°  0.4
4          C1-C2-C3-Br4 114°; C2-C3-O5-C6 -56°; C3-O5-C6-C7 135°   4.2
5          C1-C2-C3-Br4 8°; C2-C3-O5-C6 -57°; C3-O5-C6-C7 -177°    7.6